Heats of reaction (computed, gas phase, 298.15 K, machine-learned potential, ±0.6 kcal/mol):

reaction	type	reaction enthalpy (kcal/mol)	ΔG (kcal/mol)	log10 K
NC(=O)C(O)(O)CCO → NC(=O)C(O)(O)CC=O + [H][H]	loss of hydrogen from the alcohol	18.1	8.8	-6.5
O=NCCC(F)(F)F + ClCl → O=NC(Cl)CC(F)(F)F + Cl	chlorination of a saturated carbon	-25.0	-24.4	17.9
OCC1CCCSCC1 → O=CC1CCCSCC1 + [H][H]	loss of hydrogen from the alcohol	16.6	7.8	-5.7
CPC(F)F + ClCl → FC(F)PCCl + Cl	chlorination of a saturated carbon	-25.0	-24.5	17.9
C#CC=CC(=O)CCC + Br → C#CC(Br)CC(=O)CCC	addition of hydrogen bromide to the C=C bond	-11.3	0.0	-0.0
COc1cc(F)[nH]n1 + ClCl → COc1n[nH]c(F)c1Cl + Cl	chlorination of the aromatic ring	-23.1	-22.9	16.8
C=CCCC=CSC + OO → C=CCCC=CS(C)=O + O	oxidation of the sulfur atom with hydrogen peroxide	-51.3	-50.1	36.7
CC(=O)CNCC(C)C + O → CC(C)CNCC(C)(O)O	hydration of the carbonyl group	-8.8	3.8	-2.8
C=C(C)CC(=N)CO + [H][H] → C=C(C)CC(N)CO	hydrogenation of the C=N bond	-19.3	-10.5	7.7
O=C(C=CCS)CF + CO → COC(O)(C=CCS)CF	addition of methanol to the carbonyl group	-8.6	4.6	-3.4
O=CC=CF + CN → CN=CC=CF + O	imine formation with methylamine	-5.8	-4.5	3.3
C=CC1CC(F)OC1=O + Br → CC(Br)C1CC(F)OC1=O	addition of hydrogen bromide to the C=C bond	-19.7	-8.8	6.5